Relaxed molecules, computed positions (Å). Atoms in the order of the SMILES, hydrogens last

atom,x (Å),y (Å),z (Å)
C1,2.462,3.367,-2.117
O2,2.190,2.987,-0.783
C3,1.038,2.303,-0.561
C4,0.121,1.962,-1.551
C5,-1.030,1.253,-1.202
C6,-1.289,0.883,0.111
C7,-2.507,0.083,0.477
C8,-2.271,-1.394,0.755
O9,-3.088,-2.072,1.343
N10,-1.105,-1.913,0.251
C11,-0.727,-3.249,0.534
O12,0.067,-3.359,1.738
C13,1.382,-3.212,1.559
F14,1.914,-4.193,0.818
F15,1.694,-2.064,0.931
F16,1.976,-3.214,2.736
C17,-0.354,1.240,1.090
C18,0.794,1.937,0.765
H19,2.543,2.494,-2.767
H20,3.412,3.888,-2.091
H21,1.690,4.035,-2.502
H22,0.282,2.238,-2.580
H23,-1.738,0.992,-1.979
H24,-3.248,0.127,-0.323
H25,-2.988,0.477,1.370
H26,-0.421,-1.274,-0.114
H27,-0.167,-3.675,-0.294
H28,-1.620,-3.824,0.743
H29,-0.531,0.962,2.122
H30,1.517,2.212,1.519

SMILES: COc1ccc(CC(=O)NCOC(F)(F)F)cc1

atom,x (Å),y (Å),z (Å)
O1,-0.564,1.189,-0.016
C2,0.463,0.584,-0.136
O3,1.444,0.868,-1.014
C4,1.139,1.895,-1.917
Br5,0.107,1.228,-3.418
O6,0.854,-0.474,0.565
C7,-0.083,-0.903,1.567
C8,-1.181,-1.724,0.928
Cl9,-2.245,-2.337,2.215
H10,0.543,2.672,-1.454
H11,2.078,2.251,-2.316
H12,0.498,-1.509,2.256
H13,-0.496,-0.040,2.082
H14,-0.772,-2.579,0.399
H15,-1.784,-1.119,0.259

SMILES: O=C(OCBr)OCCCl